Conformers of COC(=O)[P@@H]CCCO, calculated (gas phase, atoms numbered as in the SMILES, hydrogens last, machine-learned potential, ±0.4 kJ/mol)

| conformer | shape | ΔE (kJ/mol) |
| --- | --- | --- |
| 1 | C1-O2-C3-O4 1°; O2-C3-P5-C6 -154°; C3-P5-C6-C7 60°; P5-C6-C7-C8 -173°; C6-C7-C8-O9 59° | 0.00 |
| 2 | C1-O2-C3-O4 1°; O2-C3-P5-C6 -150°; C3-P5-C6-C7 57°; P5-C6-C7-C8 68°; C6-C7-C8-O9 56° | 3.29 |
| 3 | C1-O2-C3-O4 0°; O2-C3-P5-C6 47°; C3-P5-C6-C7 52°; P5-C6-C7-C8 178°; C6-C7-C8-O9 -63° | 3.53 |
| 4 | C1-O2-C3-O4 0°; O2-C3-P5-C6 -153°; C3-P5-C6-C7 173°; P5-C6-C7-C8 -179°; C6-C7-C8-O9 -63° | 6.20 |
| 5 | C1-O2-C3-O4 1°; O2-C3-P5-C6 -152°; C3-P5-C6-C7 175°; P5-C6-C7-C8 178°; C6-C7-C8-O9 179° | 6.84 |